Distorted molecules, calculated positions (Å), displacements from the relaxed shape (Å), forces (kcal/mol/Å, ±0.2) and work on the way back, half of force times distance (kcal/mol). Atoms in the order of the SMILES, hydrogens last

**O=C(OO)[C@H]1CCC[C@H]([N+](=O)[O-])C1**

atom	x (Å)	y (Å)	z (Å)	dx (Å)	dy (Å)	dz (Å)	Fx (kcal/mol/Å)	Fy (kcal/mol/Å)	Fz (kcal/mol/Å)	work (kcal/mol)
O1	2.048	2.136	0.663	0.003	0.101	-0.082	128.7	18.3	154.4	5.2
C2	1.188	1.921	-0.024	-0.040	0.020	0.111	-19.1	109.9	-174.6	8.2
O3	1.191	2.862	-1.245	0.084	0.079	-0.105	-54.5	-63.7	31.6	6.5
O4	2.147	3.794	-1.000	0.065	-0.038	0.010	41.0	29.7	16.8	-0.9
C5	0.374	0.888	-0.230	0.109	0.128	0.066	-181.1	-144.5	-55.9	21.0
C6	1.117	-0.351	-0.932	0.092	0.097	-0.072	-81.7	-46.9	118.1	10.3
C7	0.103	-1.645	-0.855	-0.013	0.023	0.073	27.7	-4.4	-96.9	3.8
C8	-0.311	-1.974	0.554	0.115	0.040	0.101	-224.7	-15.9	-135.5	20.1
C9	-1.251	-0.926	1.092	-0.074	-0.087	0.029	87.1	51.5	48.5	4.8
N10	-2.466	-0.799	0.378	0.022	-0.128	0.061	-136.2	90.9	-98.9	10.3
O11	-2.681	0.469	-0.154	0.057	0.064	0.049	23.9	-111.6	46.8	1.7
O12	-3.399	-1.657	0.210	-0.176	-0.012	-0.084	84.8	37.7	26.8	8.8
C13	-0.423	0.483	1.103	-0.059	0.041	0.039	142.4	-139.8	-22.9	7.5
H14	2.517	3.433	-0.142	-0.002	-0.125	0.034	2.2	16.6	-18.2	1.3
H15	-0.515	1.087	-0.984	-0.006	0.028	0.017	45.7	7.9	29.9	-0.2
H16	1.390	-0.154	-1.876	-0.028	0.049	-0.029	26.1	19.6	-74.4	-1.2
H17	1.894	-0.661	-0.262	0.016	0.001	-0.051	23.9	3.1	-0.7	-0.2
H18	0.621	-2.596	-1.304	-0.044	-0.076	0.026	-7.8	42.2	22.2	1.1
H19	-0.718	-1.529	-1.774	-0.006	-0.053	-0.159	30.6	0.7	70.4	5.7
H20	-1.136	-2.922	0.466	-0.057	-0.039	0.043	51.8	44.7	-0.3	2.4
H21	0.331	-2.351	1.131	-0.073	-0.106	0.007	125.1	-47.9	107.4	1.7
H22	-1.491	-1.086	2.155	0.012	-0.002	0.082	-4.0	-5.2	-9.8	0.4
H23	0.561	0.258	1.834	0.123	-0.048	0.043	-65.8	10.9	-28.0	4.9
H24	-0.980	1.193	1.461	-0.004	-0.083	0.060	-65.9	96.1	43.1	2.6

Sum of the work: 125.8 kcal/mol. Energy above the relaxed shape: 130.9 kcal/mol

**COc1ccc(/C=C\CSC)cc1**

atom	x (Å)	y (Å)	z (Å)	dx (Å)	dy (Å)	dz (Å)	Fx (kcal/mol/Å)	Fy (kcal/mol/Å)	Fz (kcal/mol/Å)	work (kcal/mol)
C1	3.316	-0.021	-2.826	-0.031	0.007	0.021	34.4	-5.6	-15.5	0.7
O2	1.976	-0.148	-3.069	0.022	0.009	-0.012	-59.4	-6.7	19.0	0.8
C3	1.154	-0.430	-1.950	-0.039	0.014	0.019	55.1	6.0	-42.3	1.4
C4	-0.172	-0.608	-2.200	0.004	-0.023	0.004	-36.9	10.0	-39.3	0.3
C5	-1.042	-0.879	-1.178	-0.010	-0.007	-0.021	16.2	-1.0	31.4	0.4
C6	-0.583	-1.002	0.160	-0.023	0.008	0.005	8.0	2.1	-16.3	0.1
C7	-1.514	-1.282	1.250	-0.005	0.010	0.003	-8.4	-9.7	-10.1	0.0
C8	-1.572	-0.643	2.420	0.008	0.021	-0.009	-29.0	-28.4	14.2	0.5
C9	-0.771	0.482	2.866	0.008	-0.039	0.012	2.7	44.9	-13.2	0.9
S10	-1.798	2.034	2.957	0.026	0.031	-0.008	-0.4	-9.2	-2.1	0.1
C11	-2.186	2.207	1.191	0.013	0.007	-0.024	-0.6	10.7	16.3	0.2
C12	0.781	-0.867	0.383	-0.030	0.025	0.019	8.9	-1.5	-20.4	0.3
C13	1.659	-0.596	-0.700	-0.031	0.014	-0.019	20.1	-2.2	52.5	0.8
H14	3.803	0.260	-3.764	0.029	0.045	0.050	-5.1	-4.1	1.3	0.1
H15	3.556	0.745	-2.129	-0.011	-0.030	0.011	1.1	17.8	18.6	0.2
H16	3.758	-0.947	-2.476	-0.020	0.013	0.006	3.2	-6.9	2.0	0.1
H17	-0.538	-0.453	-3.235	0.005	0.016	-0.021	6.5	-5.3	18.8	0.2
H18	-2.079	-0.958	-1.351	0.012	0.023	0.002	-22.9	-3.6	-7.6	0.2
H19	-2.239	-2.083	1.053	0.001	-0.014	0.004	4.5	9.8	3.5	0.1
H20	-2.380	-0.984	3.086	-0.029	-0.010	-0.040	11.3	7.1	-2.6	0.1
H21	0.017	0.747	2.161	-0.025	0.015	-0.013	1.9	-5.4	3.5	0.1
H22	-0.357	0.418	3.856	0.014	0.031	0.000	3.0	-7.6	8.8	0.1
H23	-1.267	2.395	0.656	0.024	0.007	0.010	2.2	-0.8	-7.2	0.0
H24	-2.691	1.323	0.844	0.008	0.009	0.016	-2.2	-7.5	-5.7	0.1
H25	-2.857	3.067	1.097	0.006	0.012	-0.030	4.1	-3.8	0.6	0.0
H26	1.180	-1.039	1.374	-0.032	0.005	0.017	1.4	1.9	-1.4	0.0
H27	2.739	-0.516	-0.474	-0.008	0.017	0.001	-19.8	-0.9	-6.9	-0.1

Sum of the work: 7.9 kcal/mol. Energy above the relaxed shape: 8.0 kcal/mol

**ClCBCc1ccco1**

atom	x (Å)	y (Å)	z (Å)	dx (Å)	dy (Å)	dz (Å)	Fx (kcal/mol/Å)	Fy (kcal/mol/Å)	Fz (kcal/mol/Å)	work (kcal/mol)
Cl1	0.805	2.035	-2.271	0.045	0.030	0.002	-2.9	-1.2	-17.1	0.1
C2	1.103	2.116	-0.532	-0.028	0.024	-0.010	64.5	-39.3	-18.4	1.3
B3	1.365	0.725	0.165	-0.029	0.001	-0.036	8.3	-11.9	13.1	0.4
C4	1.328	-0.706	-0.539	-0.016	-0.036	-0.048	33.4	1.2	37.4	1.2
C5	-0.042	-0.859	0.009	0.020	0.042	0.045	-18.5	18.0	-57.7	1.1
C6	-1.210	-0.314	-0.480	0.042	0.026	-0.081	-4.6	-96.4	128.3	6.5
C7	-2.202	-0.967	0.465	0.039	-0.090	-0.020	-89.1	120.7	-114.1	6.0
C8	-1.599	-1.696	1.296	-0.022	0.009	-0.030	90.3	-11.4	-4.8	1.0
O9	-0.268	-1.675	1.027	-0.019	0.051	-0.007	31.5	-21.0	27.1	0.9
H10	0.327	2.639	-0.146	0.005	-0.012	-0.092	-50.9	37.6	32.3	1.8
H11	2.036	2.695	-0.407	0.008	-0.011	0.017	-10.0	-2.8	1.2	0.0
H12	1.609	0.763	1.366	0.020	-0.025	-0.009	-5.3	0.1	-15.1	0.0
H13	1.995	-1.494	-0.040	0.008	-0.059	0.026	-19.3	28.1	-23.3	1.2
H14	1.378	-0.648	-1.624	-0.024	0.012	-0.049	-2.9	-8.5	3.6	0.1
H15	-1.390	0.305	-1.237	0.003	-0.047	-0.025	-12.2	53.5	-66.1	0.4
H16	-3.275	-0.715	0.477	0.022	-0.040	-0.012	17.3	-9.3	-2.4	-0.4
H17	-1.848	-2.288	2.040	0.039	0.041	-0.104	-29.6	-57.3	76.2	5.7

Sum of the work: 27.4 kcal/mol. Energy above the relaxed shape: 26.3 kcal/mol

**C=C[C@H](O/C=C\CCO)OC(F)(F)F**

atom	x (Å)	y (Å)	z (Å)	dx (Å)	dy (Å)	dz (Å)	Fx (kcal/mol/Å)	Fy (kcal/mol/Å)	Fz (kcal/mol/Å)	work (kcal/mol)
C1	1.425	1.544	2.568	0.033	0.036	0.017	-73.9	-82.5	-55.5	3.2
C2	0.242	0.961	2.137	-0.033	0.026	0.025	152.8	-32.7	-22.0	3.2
C3	0.291	-0.273	1.244	-0.001	0.021	-0.030	46.6	-11.8	76.1	1.3
O4	-0.376	-0.043	0.168	0.019	-0.015	0.068	-53.6	2.1	-120.3	4.6
C5	-0.329	-1.035	-0.944	-0.045	-0.042	-0.063	46.3	-21.3	109.0	4.0
C6	-0.815	-0.766	-2.124	-0.047	0.002	-0.026	9.9	-3.1	14.0	0.4
C7	-1.426	0.511	-2.453	0.001	-0.003	0.048	-49.8	45.0	-49.0	1.3
C8	-0.400	1.571	-3.069	0.040	0.023	-0.034	-85.8	33.3	38.6	2.0
O9	0.599	1.844	-2.157	0.024	-0.028	-0.056	-17.6	1.9	93.2	2.8
O10	-0.421	-1.342	1.970	0.000	0.016	0.018	-40.9	-10.3	-8.9	0.2
C11	0.260	-2.333	2.484	-0.077	-0.013	-0.006	72.4	18.6	-37.4	2.8
F12	0.995	-3.041	1.546	-0.048	-0.050	-0.020	-5.2	12.9	-5.1	0.1
F13	-0.389	-3.227	3.092	0.063	-0.048	-0.014	-55.6	-28.4	30.6	1.3
F14	1.168	-1.830	3.303	-0.057	0.020	-0.069	25.7	2.6	25.0	1.6
H15	1.335	2.378	3.122	-0.027	-0.024	-0.034	5.1	62.8	43.2	1.6
H16	2.359	1.082	2.330	-0.004	-0.012	0.009	8.3	1.4	-0.6	0.0
H17	-0.680	1.271	2.306	0.025	-0.062	-0.031	-89.1	39.7	22.8	2.7
H18	1.320	-0.634	1.085	0.011	0.000	0.017	-4.0	2.3	1.1	0.0
H19	0.191	-1.984	-0.508	-0.009	-0.071	0.075	-25.2	39.0	-33.4	2.5
H20	-0.619	-1.552	-2.809	0.021	0.002	0.020	-5.4	-8.3	-20.7	0.3
H21	-2.006	0.966	-1.595	-0.057	0.021	0.049	24.3	-10.0	-15.6	1.2
H22	-2.259	0.344	-3.233	-0.082	0.018	0.037	29.2	5.3	21.5	0.8
H23	0.021	1.219	-3.940	-0.048	0.053	-0.019	24.5	-22.8	-42.3	0.8
H24	-1.001	2.546	-3.386	-0.009	0.099	-0.062	22.0	-41.5	17.7	2.7
H25	0.157	1.788	-1.179	-0.049	-0.003	0.040	38.9	5.7	-81.7	2.6

Sum of the work: 43.9 kcal/mol. Energy above the relaxed shape: 44.7 kcal/mol